# Enthalpies of homolysis, calculated (gas phase, 298.15 K, ±2 kJ/mol)

## CC(C)(C)C1CCC(=O)C([N+](=O)[O-])C1

bond: radicals formed | enthalpy of homolysis (kJ/mol)
C-N: CC(C)(C)C1C[CH]C(=O)CC1 + O=[N+][O-] | 210.0
C-C: C[C](C)C + O=C1CC[CH]CC1[N+](=O)[O-] | 352.1
C-C: [CH3] + C[C](C)C1CCC(=O)C([N+](=O)[O-])C1 | 359.4
C-H: CC(C)(C)C1C[CH]C(=O)C([N+](=O)[O-])C1 + [H] | 381.9
C-H: CC(C)(C)C1CCC(=O)[C]([N+](=O)[O-])C1 + [H] | 390.9
C-H: CC(C)(C)[C]1CCC(=O)C([N+](=O)[O-])C1 + [H] | 407.3
C-H: CC(C)(C)C1[CH]CC(=O)C([N+](=O)[O-])C1 + [H] | 412.1
C-H: CC(C)(C)C1[CH]C([N+](=O)[O-])C(=O)CC1 + [H] | 412.4
C-H: [CH2]C(C)(C)C1CCC(=O)C([N+](=O)[O-])C1 + [H] | 425.2

## CC(C)(C)C1CCC(=O)CC1

C-C: C[C](C)C + O=C1CC[CH]CC1 | 349.3
C-C: [CH3] + C[C](C)C1CCC(=O)CC1 | 358.1
C-H: CC(C)(C)C1C[CH]C(=O)CC1 + [H] | 380.1
C-H: CC(C)(C)[C]1CCC(=O)CC1 + [H] | 408.8
C-H: CC(C)(C)C1[CH]CC(=O)CC1 + [H] | 409.8
C-H: [CH2]C(C)(C)C1CCC(=O)CC1 + [H] | 425.2

## CC(C)(C)C1CCCCC1=O

C-C: C[C](C)C + O=C1[CH]CCCC1 | 314.9
C-C: [CH3] + C[C](C)C1CCCCC1=O | 354.8
C-H: CC(C)(C)[C]1CCCCC1=O + [H] | 373.1
C-H: CC(C)(C)C1CCC[CH]C1=O + [H] | 386.0
C-H: CC(C)(C)C1[CH]CCCC1=O + [H] | 409.6
C-H: CC(C)(C)C1CC[CH]CC1=O + [H] | 412.8
C-H: CC(C)(C)C1C[CH]CCC1=O + [H] | 415.5
C-H: [CH2]C(C)(C)C1CCCCC1=O + [H] | 425.1

## CC(C)C1CC(C(C)(C)C)CCC1=O

C-C: C[CH]C + CC(C)(C)C1C[CH]C(=O)CC1 | 325.5
C-C: CC(C)C1C[CH]CCC1=O + C[C](C)C | 348.7
C-C: C[C](C)C1CCC(=O)C(C(C)C)C1 + [CH3] | 358.3
C-H: CC(C)[C]1CC(C(C)(C)C)CCC1=O + [H] | 365.4
C-C: [CH3] + C[CH]C1CC(C(C)(C)C)CCC1=O | 365.9
C-H: CC(C)C1CC(C(C)(C)C)C[CH]C1=O + [H] | 379.5
C-H: C[C](C)C1CC(C(C)(C)C)CCC1=O + [H] | 402.8
C-H: CC(C)C1C[C](C(C)(C)C)CCC1=O + [H] | 406.0
C-H: CC(C)C1[CH]C(C(C)(C)C)CCC1=O + [H] | 406.9
C-H: CC(C)C1CC(C(C)(C)C)[CH]CC1=O + [H] | 409.9
C-H: [CH2]C(C)C1CC(C(C)(C)C)CCC1=O + [H] | 423.1
C-H: [CH2]C(C)(C)C1CCC(=O)C(C(C)C)C1 + [H] | 425.9